Bond lengths and angles (computed, isolated molecules, atoms numbered as in the SMILES, hydrogens last)

FCCC[C@@H](Cl)C1CC1:

bond,length (Å)
F1-C2,1.394
C2-C3,1.508
C3-C4,1.525
C4-C5,1.517
C5-Cl6,1.810
C5-C7,1.495
C7-C8,1.505
C8-C9,1.504
C9-C7,1.497

angle,value (degrees)
F1-C2-C3,110.0
C2-C3-C4,113.6
C3-C4-C5,115.5
C4-C5-Cl6,110.0
C4-C5-C7,112.5
Cl6-C5-C7,109.4
C5-C7-C8,117.5
C5-C7-C9,119.3
C8-C7-C9,60.1
C7-C8-C9,59.7
C8-C9-C7,60.2

FCCC[C@@H](Cl)C1CCC1:

bond,length (Å)
F1-C2,1.391
C2-C3,1.508
C3-C4,1.521
C4-C5,1.516
C5-Cl6,1.804
C5-C7,1.506
C7-C8,1.548
C8-C9,1.544
C9-C10,1.545
C10-C7,1.542

angle,value (degrees)
F1-C2-C3,109.9
C2-C3-C4,112.5
C3-C4-C5,114.1
C4-C5-Cl6,110.3
C4-C5-C7,112.7
Cl6-C5-C7,108.7
C5-C7-C8,117.3
C5-C7-C10,119.2
C8-C7-C10,88.3
C7-C8-C9,88.0
C8-C9-C10,88.3
C9-C10-C7,88.2

FCCC[C@@H](Cl)CCl:

bond,length (Å)
F1-C2,1.391
C2-C3,1.507
C3-C4,1.521
C4-C5,1.514
C5-Cl6,1.801
C5-C7,1.515
C7-Cl8,1.784

angle,value (degrees)
F1-C2-C3,109.9
C2-C3-C4,112.1
C3-C4-C5,113.4
C4-C5-Cl6,110.2
C4-C5-C7,113.9
Cl6-C5-C7,105.9
C5-C7-Cl8,110.4

Fc1ccc(CC[C@@H](Cl)C2CCC2)cc1:

bond,length (Å)
F1-C2,1.344
C2:C3,1.383
C3:C4,1.390
C4:C5,1.396
C5-C6,1.505
C6-C7,1.530
C7-C8,1.516
C8-Cl9,1.806
C8-C10,1.506
C10-C11,1.542
C11-C12,1.545
C12-C13,1.544
C5:C14,1.394
C14:C15,1.392
C15:C2,1.382
C13-C10,1.549

angle,value (degrees)
F1-C2-C3,118.9
F1-C2-C15,119.0
C3-C2-C15,122.2
C2-C3-C4,118.4
C3-C4-C5,121.3
C4-C5-C6,120.5
C4-C5-C14,118.4
C6-C5-C14,121.0
C5-C6-C7,112.4
C6-C7-C8,114.4
C7-C8-Cl9,110.0
C7-C8-C10,112.7
Cl9-C8-C10,109.1
C8-C10-C11,119.0